## Conformers of ClCC[SiH2]c1cccs1, computed (isolated molecules, atoms numbered as in the SMILES, hydrogens last, from a machine-learned potential, ±0.004 eV)

conformer,shape,ΔE (eV)
1,Cl1-C2-C3-Si4 58°; C2-C3-Si4-C5 47°; C3-Si4-C5-C6 103°,0.000
2,Cl1-C2-C3-Si4 -180°; C2-C3-Si4-C5 -58°; C3-Si4-C5-C6 -75°,0.006
3,Cl1-C2-C3-Si4 179°; C2-C3-Si4-C5 178°; C3-Si4-C5-C6 99°,0.026
4,Cl1-C2-C3-Si4 -58°; C2-C3-Si4-C5 -161°; C3-Si4-C5-C6 -114°,0.034
5,Cl1-C2-C3-Si4 -59°; C2-C3-Si4-C5 89°; C3-Si4-C5-C6 -106°,0.061